Computed enthalpies of isomers (isolated molecules, 298.15 K, from a machine-learned potential, ±0.2 kcal/mol)

C3H6BrN:

isomer	relative enthalpy (kcal/mol)
C/C=N/CBr	0.0
C/C=N\CBr	2.6

C10H14O:

isomer	relative enthalpy (kcal/mol)
C1=C([C@H]2CO2)C[C@H]1C1CCC1	0.3
C1=C([C@H]2CO2)C[C@@H]1C1CCC1	0.0

C3H7NOS:

isomer	relative enthalpy (kcal/mol)
CS[C@H]1C[N@]1O	57.7
COCC(=N)S	15.5
O=CCNCS	10.5
NCC(=S)CO	13.4
C[C@H](CS)N=O	46.0
CC(=N)OCS	0.0
C[S@](=O)[C@@H]1CN1	38.2
N[C@H](O)/C=C\S	9.3